Calculated vibrations (isolated molecules, harmonic)

**COCCOC(=O)/C=C/C#N, C7H9NO3**

Vibrational wavenumbers, cm⁻¹: 32, 46, 68, 95, 111, 133, 199, 211, 228, 282, 297, 310, 421, 449, 525, 545, 724, 762, 869, 886, 893, 992, 1004, 1015, 1069, 1081, 1136, 1181, 1192, 1218, 1238, 1271, 1301, 1310, 1344, 1405, 1449, 1484, 1500, 1502, 1508, 1522, 1685, 1783, 2278, 2986, 2998, 3026, 3055, 3076, 3134, 3149, 3198, 3221
Zero-point energy: 97.8 kcal/mol
Entropy at 298.15 K (vibrations below 60 cm^-1 counted as 60): 460.9 J/(mol K)
Rotational constants (GHz): 2.674, 0.378, 0.340

**COCCOC(=O)/C=C\C#N, C7H9NO3**

Vibrational wavenumbers, cm⁻¹: 33, 55, 60, 102, 124, 171, 204, 234, 258, 286, 351, 358, 422, 486, 546, 600, 694, 766, 822, 850, 887, 918, 981, 994, 1056, 1084, 1144, 1178, 1196, 1209, 1240, 1278, 1301, 1326, 1398, 1422, 1438, 1483, 1499, 1502, 1510, 1522, 1660, 1792, 2277, 2989, 3002, 3041, 3066, 3093, 3144, 3157, 3194, 3220
Zero-point energy: 98.1 kcal/mol
Entropy at 298.15 K (vibrations below 60 cm^-1 counted as 60): 449.5 J/(mol K)
Rotational constants (GHz): 1.308, 1.020, 0.716

**CO/C=C/C=N/CO, C5H9NO2**

Vibrational wavenumbers, cm⁻¹: 55, 82, 124, 158, 230, 250, 278, 288, 393, 423, 466, 585, 666, 846, 959, 977, 994, 1040, 1071, 1112, 1184, 1190, 1213, 1250, 1262, 1289, 1358, 1366, 1405, 1439, 1478, 1504, 1515, 1528, 1678, 1707, 3004, 3009, 3034, 3050, 3106, 3171, 3193, 3221, 3829
Zero-point energy: 88.6 kcal/mol
Entropy at 298.15 K (vibrations below 60 cm^-1 counted as 60): 393.6 J/(mol K)
Rotational constants (GHz): 9.120, 0.638, 0.615